# Bond dissociation enthalpies of FCc1ccnc(C(F)F)n1 (calculated, isolated molecules, 298.15 K, ±0.02 eV)

| bond | radicals formed | bond dissociation enthalpy (eV) |
| --- | --- | --- |
| C-F | fluorine atom, [F] + [CH2]c1ccnc(C(F)F)n1 | 4.393 |
| C-C | [CH2]F + FC(F)c1n[c]ccn1 | 4.377 |
| C-C | FCc1ccn[c]n1 + F[CH]F | 4.388 |
| C-F | F[CH]c1nccc(CF)n1 + fluorine atom, [F] | 4.659 |
| C-H | F[CH]c1ccnc(C(F)F)n1 + hydrogen atom, [H] | 3.878 |
| C-H | FCc1[c]cnc(C(F)F)n1 + hydrogen atom, [H] | 5.037 |
| C-H | FCc1c[c]nc(C(F)F)n1 + hydrogen atom, [H] | 4.682 |
| C-H | FCc1ccnc([C](F)F)n1 + hydrogen atom, [H] | 4.104 |